## Acidities of CCc1cccc(NC(=O)CC(C)C)c1 (calculated, gas phase, 298.15 K, ±3 kJ/mol)

ion formed	atom	deprotonation enthalpy (kJ/mol)
CCc1cccc([N-]C(=O)CC(C)C)c1	N	1455
CCc1cccc(NC(=O)[CH-]C(C)C)c1	C	1531